**Isomers of C9H16OS (calculated, gas phase, 298.15 K, ±2 kJ/mol)**

isomer: relative enthalpy (kJ/mol)
CO[C@@H]1C[C@@H]2CC[C@@H](SC)[C@@H]21: 170.8
C1CS[C@@H]2CCOCC[C@@H]2C1: 86.3
C1CC[C@@H]2SCCOC[C@@H]2C1: 77.4
O[C@@]12CCCC[C@H]1CCCS2: 0.0